Dissociation curves of hydrogen chloride, Cl and OC=O, Cl···H, computed (isolated molecules, molecules kept rigid in the shapes that they have in contact, zero with the same shapes far apart, ±0.1 kcal/mol):

distance (Å),energy (kcal/mol)
2.04,-3.8
2.24,-6.3
2.44,-6.9
2.64,-6.5
2.84,-5.8
3.14,-4.6
3.44,-3.5
3.94,-2.2
4.44,-1.4
5.44,-0.6
6.44,-0.3
8.44,-0.1